# Calculated reaction enthalpies from bond strengths (gas phase, 298.15 K, bond dissociation enthalpies in kcal/mol, ±0.6 kcal/mol)

COC(=O)C1CN(Cc2ccccc2)CCO1 + hydrogen sulfide (S) -> SCc1ccccc1 + COC(=O)C1CNCCO1: ΔH 4.7 kcal/mol
  broken: C-N in COC(=O)C1CN(Cc2ccccc2)CCO1 70.8, S-H in hydrogen sulfide (S) 90.9
  formed: C-S in SCc1ccccc1 62.3, N-H in COC(=O)C1CNCCO1 94.7

COC(=O)C1CN(Cl)CCO1 + chlorine (ClCl) -> COC(=O)Cl + ClC1CN(Cl)CCO1: ΔH -23.0 kcal/mol
  broken: C-C in COC(=O)C1CN(Cl)CCO1 88.6, Cl-Cl in chlorine (ClCl) 57.8
  formed: C-Cl in COC(=O)Cl 86.0, C-Cl in ClC1CN(Cl)CCO1 83.4